**Proton affinities of COC(=O)c1cccc(C(=O)CCN)c1 (calculated, gas phase, 298.15 K, ±3 kJ/mol)**

ion formed	atom	proton affinity (kJ/mol)
COC(=O)c1cccc(C(=O)CC[NH3+])c1	N	955
COC(=[OH+])c1cccc(C(=O)CCN)c1	O	845